## Calculated electron affinities of radicals (gas phase, 298.15 K, ±0.4 kcal/mol)

| radical | anion | electron affinity (kcal/mol) |
| --- | --- | --- |
| O=C(Br)[CH]O | O=C(Br)[CH-]O | 49.7 |
| [O]CCC(=O)Br | O=C(Br)CC[O-] | 58.7 |
| O=C(Br)[CH]F | O=C(Br)[CH-]F | 62.8 |
| O=C(Br)[CH]CF | O=C(Br)[CH-]CF | 71.8 |
| [O]CC(=O)Br | O=C(Br)C[O-] | 72.7 |